**Vibrations of C=C[C@H](C)OC/C=C/C(=O)O, C8H12O3 (calculated, gas phase, harmonic)**

Frequencies (harmonic, cm-1): 35, 46, 60, 92, 150, 157, 202, 225, 235, 284, 323, 355, 436, 464, 505, 594, 610, 693, 700, 714, 830, 857, 898, 951, 953, 978, 991, 1001, 1022, 1054, 1095, 1149, 1159, 1172, 1213, 1264, 1305, 1311, 1314, 1350, 1368, 1386, 1414, 1416, 1465, 1486, 1493, 1504, 1692, 1714, 1800, 3010, 3016, 3047, 3069, 3130, 3135, 3140, 3154, 3162, 3215, 3235, 3777
Zero-point energy: 119.5 kcal/mol
Entropy at 298.15 K (vibrations below 60 cm^-1 counted as 60): 459.5 J/(mol K)
Rotational constants (GHz): 1.961, 0.494, 0.458